Calculated vibrations (gas phase, harmonic)

C[C@H]1Cc2cnncc2[C@H](O)[C@@H]1Nc1ccccc1, C15H17N3O:

Frequencies (harmonic, cm-1): 30, 39, 48, 93, 119, 160, 180, 188, 220, 246, 266, 281, 330, 359, 400, 412, 444, 458, 474, 485, 496, 520, 546, 553, 610, 626, 672, 702, 704, 744, 766, 767, 814, 834, 845, 865, 883, 897, 922, 948, 968, 976, 978, 994, 996, 1014, 1020, 1048, 1063, 1088, 1106, 1118, 1138, 1171, 1177, 1186, 1203, 1208, 1225, 1257, 1260, 1281, 1297, 1306, 1314, 1327, 1342, 1360, 1378, 1380, 1386, 1396, 1420, 1441, 1473, 1480, 1483, 1505, 1515, 1533, 1542, 1610, 1617, 1642, 1655, 3025, 3033, 3052, 3064, 3071, 3074, 3107, 3115, 3164, 3167, 3184, 3194, 3202, 3203, 3213, 3541, 3737
Zero-point energy: 789 kJ/mol
Entropy at 298.15 K (vibrations below 60 cm^-1 counted as 60): 524.0 J/(mol K)
Rotational constants (GHz): 0.732, 0.228, 0.220

C[C@H]1Cc2cnncc2[C@@H](O)[C@H]1Nc1ccccc1, C15H17N3O:

Frequencies (harmonic, cm-1): 14, 38, 43, 91, 129, 156, 178, 198, 225, 244, 254, 281, 311, 379, 385, 409, 413, 437, 468, 493, 502, 532, 538, 583, 610, 626, 667, 686, 704, 736, 766, 773, 811, 836, 864, 869, 890, 900, 921, 945, 972, 978, 983, 996, 1010, 1012, 1023, 1040, 1052, 1083, 1106, 1121, 1139, 1172, 1184, 1192, 1201, 1206, 1224, 1254, 1262, 1275, 1287, 1299, 1313, 1316, 1344, 1352, 1362, 1370, 1396, 1405, 1421, 1437, 1471, 1480, 1486, 1502, 1507, 1534, 1542, 1612, 1618, 1642, 1654, 3003, 3016, 3035, 3048, 3072, 3103, 3111, 3116, 3160, 3166, 3184, 3193, 3201, 3202, 3213, 3553, 3720
Zero-point energy: 789 kJ/mol
Entropy at 298.15 K (vibrations below 60 cm^-1 counted as 60): 524.3 J/(mol K)
Rotational constants (GHz): 0.814, 0.218, 0.209

C[C@H]1Cc2cnncc2[C@@H](O)[C@@H]1Nc1ccccc1, C15H17N3O:

Frequencies (harmonic, cm-1): 16, 41, 43, 79, 122, 138, 190, 214, 221, 240, 252, 294, 311, 334, 387, 408, 414, 440, 449, 482, 491, 513, 536, 556, 603, 626, 648, 680, 697, 707, 767, 770, 818, 836, 858, 873, 895, 900, 927, 940, 967, 969, 978, 996, 1014, 1019, 1050, 1052, 1094, 1110, 1124, 1132, 1145, 1172, 1182, 1189, 1201, 1207, 1220, 1246, 1258, 1264, 1282, 1295, 1315, 1321, 1341, 1356, 1363, 1374, 1400, 1403, 1421, 1445, 1468, 1480, 1487, 1501, 1506, 1531, 1541, 1621, 1624, 1642, 1654, 2949, 2992, 3016, 3035, 3071, 3076, 3108, 3123, 3161, 3168, 3184, 3192, 3200, 3206, 3213, 3546, 3765
Zero-point energy: 788 kJ/mol
Entropy at 298.15 K (vibrations below 60 cm^-1 counted as 60): 528.0 J/(mol K)
Rotational constants (GHz): 0.972, 0.195, 0.180

C#CCOC[Si](C)(C)C, C7H14OSi:

Frequencies (harmonic, cm-1): 28, 46, 93, 110, 138, 154, 158, 187, 190, 206, 216, 235, 290, 316, 349, 577, 625, 638, 678, 679, 689, 696, 717, 720, 784, 827, 867, 884, 887, 923, 963, 1052, 1139, 1242, 1281, 1287, 1288, 1295, 1341, 1390, 1457, 1461, 1462, 1467, 1471, 1479, 1485, 1490, 2171, 2965, 3007, 3014, 3027, 3029, 3030, 3104, 3109, 3110, 3112, 3112, 3118, 3120, 3463
Zero-point energy: 499 kJ/mol
Entropy at 298.15 K (vibrations below 60 cm^-1 counted as 60): 476.3 J/(mol K)
Rotational constants (GHz): 2.294, 0.670, 0.628

C=C/C=C(\C=O)[N+](=O)[O-], C5H5NO3:

Frequencies (harmonic, cm-1): 38, 81, 124, 167, 201, 263, 362, 368, 410, 468, 545, 658, 753, 811, 897, 964, 982, 1007, 1018, 1045, 1050, 1229, 1314, 1340, 1376, 1426, 1461, 1582, 1634, 1670, 1749, 3049, 3151, 3180, 3233, 3255
Zero-point energy: 256 kJ/mol
Entropy at 298.15 K (vibrations below 60 cm^-1 counted as 60): 390.8 J/(mol K)
Rotational constants (GHz): 2.464, 1.217, 0.820

NN[C@H](B(O)O)[P@@](CS(N)(=O)=O)Sc1nnnn1C(N)=O, C4H12BN8O5PS2:

Frequencies (harmonic, cm-1): 16, 38, 40, 55, 64, 73, 79, 91, 106, 124, 146, 151, 161, 166, 183, 198, 222, 235, 253, 264, 292, 297, 314, 337, 364, 366, 419, 422, 454, 468, 500, 510, 533, 535, 545, 576, 584, 613, 636, 676, 687, 697, 719, 750, 761, 766, 786, 808, 830, 863, 924, 967, 1002, 1030, 1074, 1076, 1091, 1102, 1109, 1139, 1145, 1147, 1182, 1183, 1198, 1224, 1270, 1311, 1338, 1360, 1375, 1381, 1414, 1432, 1451, 1452, 1502, 1580, 1613, 1674, 1830, 3044, 3053, 3129, 3462, 3516, 3522, 3578, 3603, 3638, 3660, 3749, 3851
Zero-point energy: 605 kJ/mol
Entropy at 298.15 K (vibrations below 60 cm^-1 counted as 60): 670.5 J/(mol K)
Rotational constants (GHz): 0.379, 0.172, 0.142